Bonds broken and formed (calculated, isolated molecules, 298.15 K, bond dissociation enthalpies in kJ/mol, from a machine-learned potential, ±2 kJ/mol)

CC(=O)CC=CC(=O)CN(C)C + O (water) → CN(C)CC(=O)C=CCO + CC=O (acetaldehyde): ΔH 78.3 kJ/mol
  broken: C-C in CC(=O)CC=CC(=O)CN(C)C 272.0, O-H in O (water) 496.4
  formed: C-O in CN(C)CC(=O)C=CCO 317.2, C-H in CC=O (acetaldehyde) 372.9